**Effects of one substituent (computed, isolated molecules, 298.15 K, ±2 kJ/mol)**

Bond dissociation enthalpy:

| substituent | molecule | product | bond dissociation enthalpy (kJ/mol) |
| --- | --- | --- | --- |
| vinyl | C=CCC(O)CC1CC1 | C=C[CH]C(O)CC1CC1 + [H] | 363.9 |
| ethynyl | C#CCC(O)CC1CC1 | C#C[CH]C(O)CC1CC1 + [H] | 380.1 |
| formyl | O=CCC(O)CC1CC1 | O=C[CH]C(O)CC1CC1 + [H] | 388.7 |
| acetyl | CC(=O)CC(O)CC1CC1 | CC(=O)[CH]C(O)CC1CC1 + [H] | 393.5 |
| mercapto | OC(CS)CC1CC1 | OC([CH]S)CC1CC1 + [H] | 393.9 |
| cyano | N#CCC(O)CC1CC1 | N#C[CH]C(O)CC1CC1 + [H] | 394.7 |
| methylthio | CSCC(O)CC1CC1 | CS[CH]C(O)CC1CC1 + [H] | 398.4 |
| carbamoyl | NC(=O)CC(O)CC1CC1 | NC(=O)[CH]C(O)CC1CC1 + [H] | 403.9 |
| methoxy | COCC(O)CC1CC1 | CO[CH]C(O)CC1CC1 + [H] | 405.9 |
| cyclopropyl | OC(CC1CC1)CC1CC1 | OC([CH]C1CC1)CC1CC1 + [H] | 409.1 |
| nitro | O=[N+]([O-])CC(O)CC1CC1 | O=[N+]([O-])[CH]C(O)CC1CC1 + [H] | 412.5 |
| acetoxy | CC(=O)OCC(O)CC1CC1 | CC(=O)O[CH]C(O)CC1CC1 + [H] | 416.1 |
| tert-butyl | CC(C)(C)CC(O)CC1CC1 | CC(C)(C)[CH]C(O)CC1CC1 + [H] | 416.1 |
| benzyl | OC(CCc1ccccc1)CC1CC1 | OC([CH]Cc1ccccc1)CC1CC1 + [H] | 416.2 |
| methyl | CCC(O)CC1CC1 | C[CH]C(O)CC1CC1 + [H] | 418.6 |
| hydroxymethyl | OCCC(O)CC1CC1 | OC[CH]C(O)CC1CC1 + [H] | 420.3 |
| aminomethyl | NCCC(O)CC1CC1 | NC[CH]C(O)CC1CC1 + [H] | 421.7 |
| methylsulfonyl | CS(=O)(=O)CC(O)CC1CC1 | CS(=O)(=O)[CH]C(O)CC1CC1 + [H] | 427.5 |
| H | CC(O)CC1CC1 | [CH2]C(O)CC1CC1 + [H] | 430.2 |
| trifluoromethyl | OC(CC1CC1)CC(F)(F)F | OC([CH]C(F)(F)F)CC1CC1 + [H] | 431.3 |

| substituent | molecule | product | bond dissociation enthalpy (kJ/mol) |
| --- | --- | --- | --- |
| ethyl | C=CCC(C)CCC | C=C[CH]C(C)CCC + [H] | 353.6 |
| acetamido | C=CCC(C)CNC(C)=O | C=C[CH]C(C)CNC(C)=O + [H] | 354.5 |
| tert-butyl | C=CCC(C)CC(C)(C)C | C=C[CH]C(C)CC(C)(C)C + [H] | 354.6 |
| acetoxy | C=CCC(C)COC(C)=O | C=C[CH]C(C)COC(C)=O + [H] | 354.8 |
| methyl | C=CCC(C)CC | C=C[CH]C(C)CC + [H] | 356.2 |
| methylthio | C=CCC(C)CSC | C=C[CH]C(C)CSC + [H] | 357.1 |
| cyclopropyl | C=CCC(C)CC1CC1 | C=C[CH]C(C)CC1CC1 + [H] | 357.2 |
| formyl | C=CCC(C)CC=O | C=C[CH]C(C)CC=O + [H] | 357.5 |
| methoxycarbonyl | C=CCC(C)CC(=O)OC | C=C[CH]C(C)CC(=O)OC + [H] | 357.7 |
| hydroxymethyl | C=CCC(C)CCO | C=C[CH]C(C)CCO + [H] | 357.8 |
| vinyl | C=CCC(C)CC=C | C=C[CH]C(C)CC=C + [H] | 358.3 |
| dimethylamino | C=CCC(C)CN(C)C | C=C[CH]C(C)CN(C)C + [H] | 358.6 |
| amino | C=CCC(C)CN | C=C[CH]C(C)CN + [H] | 359.1 |
| acetyl | C=CCC(C)CC(C)=O | C=C[CH]C(C)CC(C)=O + [H] | 359.4 |
| chloro | C=CCC(C)CCl | C=C[CH]C(C)CCl + [H] | 359.5 |
| hydroxy | C=CCC(C)CO | C=C[CH]C(C)CO + [H] | 360.0 |
| trifluoromethyl | C=CCC(C)CC(F)(F)F | C=C[CH]C(C)CC(F)(F)F + [H] | 360.3 |
| mercapto | C=CCC(C)CS | C=C[CH]C(C)CS + [H] | 360.7 |
| carboxy | C=CCC(C)CC(=O)O | C=C[CH]C(C)CC(=O)O + [H] | 361.6 |
| methylsulfonyl | C=CCC(C)CS(C)(=O)=O | C=C[CH]C(C)CS(C)(=O)=O + [H] | 362.1 |

Deprotonation enthalpy:

| substituent | molecule | product | deprotonation enthalpy (kJ/mol) |
| --- | --- | --- | --- |
| carboxy | O=C(O)CNC(=O)Cc1ccccc1 | O=C(O)CNC(=O)[CH-]c1ccccc1 | 1424.0 |
| bromo | O=C(Cc1ccccc1)NCBr | O=C([CH-]c1ccccc1)NCBr | 1456.6 |
| carbamoyl | NC(=O)CNC(=O)Cc1ccccc1 | NC(=O)CNC(=O)[CH-]c1ccccc1 | 1458.8 |
| nitro | O=C(Cc1ccccc1)NC[N+](=O)[O-] | O=C([CH-]c1ccccc1)NC[N+](=O)[O-] | 1464.5 |
| chloro | O=C(Cc1ccccc1)NCCl | O=C([CH-]c1ccccc1)NCCl | 1467.2 |
| cyano | N#CCNC(=O)Cc1ccccc1 | N#CCNC(=O)[CH-]c1ccccc1 | 1470.1 |
| methylthio | CSCNC(=O)Cc1ccccc1 | CSCNC(=O)[CH-]c1ccccc1 | 1474.7 |
| fluoro | O=C(Cc1ccccc1)NCF | O=C([CH-]c1ccccc1)NCF | 1476.6 |
| hydroxymethyl | O=C(Cc1ccccc1)NCCO | O=C([CH-]c1ccccc1)NCCO | 1477.3 |
| acetamido | CC(=O)NCNC(=O)Cc1ccccc1 | CC(=O)NCNC(=O)[CH-]c1ccccc1 | 1480.0 |
| trifluoromethyl | O=C(Cc1ccccc1)NCC(F)(F)F | O=C([CH-]c1ccccc1)NCC(F)(F)F | 1482.0 |
| mercapto | O=C(Cc1ccccc1)NCS | O=C([CH-]c1ccccc1)NCS | 1482.9 |
| acetoxy | CC(=O)OCNC(=O)Cc1ccccc1 | CC(=O)OCNC(=O)[CH-]c1ccccc1 | 1492.1 |
| vinyl | C=CCNC(=O)Cc1ccccc1 | C=CCNC(=O)[CH-]c1ccccc1 | 1492.5 |
| amino | NCNC(=O)Cc1ccccc1 | NCNC(=O)[CH-]c1ccccc1 | 1496.3 |
| ethyl | CCCNC(=O)Cc1ccccc1 | CCCNC(=O)[CH-]c1ccccc1 | 1503.8 |
| tert-butyl | CC(C)(C)CNC(=O)Cc1ccccc1 | CC(C)(C)CNC(=O)[CH-]c1ccccc1 | 1509.0 |
| isopropyl | CC(C)CNC(=O)Cc1ccccc1 | CC(C)CNC(=O)[CH-]c1ccccc1 | 1509.2 |
| cyclopropyl | O=C(Cc1ccccc1)NCC1CC1 | O=C([CH-]c1ccccc1)NCC1CC1 | 1509.3 |
| H | CNC(=O)Cc1ccccc1 | CNC(=O)[CH-]c1ccccc1 | 1512.6 |